Acidities, computed (isolated molecules, 298.15 K, from a machine-learned potential, ±0.5 kcal/mol)

**CS(=O)(=O)COC(=O)CF**

ion formed: atom, deprotonation enthalpy (kcal/mol)
CS(=O)(=O)COC(=O)[CH-]F: C, 349.6
[CH2-]S(=O)(=O)COC(=O)CF: C, 356.2
CS(=O)(=O)[CH-]OC(=O)CF: C, 358.7

**CS(=O)(=O)COC(=O)CO**

CS(=O)(=O)COC(=O)[CH-]O: C, 350.3
CS(=O)(=O)COC(=O)C[O-]: O, 352.2
[CH2-]S(=O)(=O)COC(=O)CO: C, 355.7
CS(=O)(=O)[CH-]OC(=O)CO: C, 357.1

**CS(=O)(=O)COC(=O)Cc1ccccc1**

CS(=O)(=O)COC(=O)[CH-]c1ccccc1: C, 338.2
[CH2-]S(=O)(=O)COC(=O)Cc1ccccc1: C, 359.8
CS(=O)(=O)[CH-]OC(=O)Cc1ccccc1: C, 361.2

**CS(=O)(=O)OCC(=O)OCCO**

CS(=O)(=O)O[CH-]C(=O)OCCO: C, 348.3
CS(=O)(=O)OCC(=O)OCC[O-]: O, 352.8
[CH2-]S(=O)(=O)OCC(=O)OCCO: C, 353.1